Calculated electron affinities of radicals (isolated molecules, 298.15 K, ±0.019 eV):

radical	anion	electron affinity (eV)
[NH]N1C=CC=CC1	[NH-]N1C=CC=CC1	0.697
[NH]CCCCl	[NH-]CCCCl	1.042
CCC(=O)C=CCC[NH]	CCC(=O)C=CCC[NH-]	1.238
C=CC1(C)S[C]1C#N	C=CC1(C)S[C-]1C#N	2.046
C=CC1CC1C[O]	C=CC1CC1C[O-]	2.076